Computed bond lengths and angles (gas phase, atoms numbered as in the SMILES, hydrogens last)

FC(F)(F)COC(=S)COc1ccccc1:

bond: length (Å)
- F1-C2: 1.332
- C2-F3: 1.337
- C2-F4: 1.330
- C2-C5: 1.509
- C5-O6: 1.417
- O6-C7: 1.328
- C7=S8: 1.625
- C7-C9: 1.517
- C9-O10: 1.402
- O10-C11: 1.369
- C11:C12: 1.391
- C12:C13: 1.396
- C13:C14: 1.386
- C14:C15: 1.394
- C15:C16: 1.385
- C16:C11: 1.394
- C5-H17: 1.088
- C5-H18: 1.089
- C9-H19: 1.089
- C9-H20: 1.090
- C12-H21: 1.080
- C13-H22: 1.081
- C14-H23: 1.080
- C15-H24: 1.081
- C16-H25: 1.080

angle: value (degrees)
- F1-C2-F3: 107.9
- F1-C2-F4: 108.0
- F1-C2-C5: 111.8
- F3-C2-F4: 108.1
- F3-C2-C5: 108.8
- F4-C2-C5: 112.1
- C2-C5-O6: 106.3
- C5-O6-C7: 117.3
- O6-C7-S8: 126.3
- O6-C7-C9: 110.7
- S8-C7-C9: 123.0
- C7-C9-O10: 114.2
- C9-O10-C11: 117.2
- O10-C11-C12: 124.3

FC(F)(F)OCC(=S)OCBr:

bond: length (Å)
- F1-C2: 1.338
- C2-F3: 1.317
- C2-F4: 1.337
- C2-O5: 1.342
- O5-C6: 1.426
- C6-C7: 1.512
- C7=S8: 1.618
- C7-O9: 1.337
- O9-C10: 1.404
- C10-Br11: 1.937
- C6-H12: 1.086
- C6-H13: 1.088
- C10-H14: 1.084
- C10-H15: 1.081

angle: value (degrees)
- F1-C2-F3: 108.7
- F1-C2-F4: 106.5
- F1-C2-O5: 112.5
- F3-C2-F4: 108.5
- F3-C2-O5: 108.2
- F4-C2-O5: 112.3
- C2-O5-C6: 114.9
- O5-C6-C7: 113.8
- C6-C7-S8: 122.3
- C6-C7-O9: 110.2
- S8-C7-O9: 127.3
- C7-O9-C10: 118.5
- O9-C10-Br11: 111.3

FC(F)(F)OCC(=S)OCc1ccccc1:

bond: length (Å)
- F1-C2: 1.339
- C2-F3: 1.318
- C2-F4: 1.337
- C2-O5: 1.340
- O5-C6: 1.427
- C6-C7: 1.515
- C7=S8: 1.627
- C7-O9: 1.318
- O9-C10: 1.444
- C10-C11: 1.495
- C11:C12: 1.395
- C12:C13: 1.388
- C13:C14: 1.393
- C14:C15: 1.389
- C15:C16: 1.392
- C16:C11: 1.391
- C6-H17: 1.087
- C6-H18: 1.087
- C10-H19: 1.089
- C10-H20: 1.090
- C12-H21: 1.082
- C13-H22: 1.081
- C14-H23: 1.081
- C15-H24: 1.081
- C16-H25: 1.082

angle: value (degrees)
- F1-C2-F3: 108.5
- F1-C2-F4: 106.3
- F1-C2-O5: 112.7
- F3-C2-F4: 108.4
- F3-C2-O5: 108.3
- F4-C2-O5: 112.4
- C2-O5-C6: 115.0
- O5-C6-C7: 113.9
- C6-C7-S8: 121.2
- C6-C7-O9: 111.3
- S8-C7-O9: 127.4
- C7-O9-C10: 117.6
- O9-C10-C11: 107.5
- C10-C11-C12: 120.2